## Computed geometry (gas phase, Å, at the energy minimum)

23
C7H13NOSi
C -0.721 0.627 1.692
C -0.678 -0.152 2.885
H -0.493 2.432 -2.363
H -1.143 1.613 1.597
H -1.680 2.103 -1.100
H -1.048 0.112 3.860
H -0.611 -0.574 -3.278
H -0.011 -2.324 4.144
H 2.381 -0.584 -1.364
C -0.614 2.095 -1.332
C 1.931 0.396 -1.531
C -0.134 -0.082 0.663
Si 0.109 0.391 -1.110
H 2.090 0.656 -2.579
H 2.471 1.116 -0.916
H 0.731 -2.044 0.753
C -0.753 -0.835 -2.228
H -0.364 -1.845 -2.086
H -0.121 2.819 -0.683
N 0.268 -1.291 1.226
H -1.824 -0.862 -2.026
C -0.057 -1.325 2.540
O 0.270 -2.442 3.236

Structure: C[Si](C)(C)c1ccc(O)[nH]1

25
C12H10O3
C 1.800 0.601 -0.622
H 1.884 1.490 2.431
C 0.343 -1.267 -1.445
H 1.678 -0.161 -2.597
C 2.861 2.189 0.547
H -3.099 0.452 2.707
C 2.080 1.453 1.375
C -1.945 0.475 -0.379
H 0.353 -1.716 0.657
C 1.263 -0.305 -1.608
C -0.363 -1.607 -0.165
C -1.344 -0.560 0.257
C -1.095 -2.939 -0.262
H -3.443 1.946 0.447
O 1.428 0.482 0.686
C -2.808 1.090 0.586
O -1.775 -0.639 1.548
H 0.069 -1.867 -2.301
H 3.141 1.951 -1.675
H -1.714 -3.182 0.618
H -1.780 0.770 -1.400
C -2.665 0.377 1.728
O -1.031 -3.686 -1.205
C 2.682 1.634 -0.756
H 3.482 3.020 0.829

Structure: O=C[C@@H](/C=C\c1ccco1)c1ccco1

17
C6H8BrNO
H 3.661 1.305 0.841
H 4.048 0.908 -0.830
C -0.121 -0.458 0.009
H -1.673 0.962 0.046
C 2.242 0.055 -0.119
H -4.632 -1.295 0.226
Br -2.174 -2.854 0.162
O 2.565 -1.113 -0.111
C 3.242 1.182 -0.156
H 0.199 -1.489 0.020
C -2.540 -0.994 0.134
H -4.037 0.464 0.161
H 0.715 1.433 -0.083
N 0.923 0.450 -0.068
H 2.804 2.127 -0.472
C -1.409 -0.091 0.062
C -3.815 -0.594 0.177

Structure: C=C(Br)/C=C/NC(C)=O

47
C18H24N2O2S
H -0.738 -1.944 2.605
H -2.531 0.812 -4.859
S -0.635 2.814 -0.467
H -1.960 1.597 0.969
H 2.548 0.139 1.779
H 0.880 -1.116 0.169
H 3.110 -0.716 3.207
C -2.235 -0.646 -2.530
C -1.271 -0.097 -3.377
C -0.277 -3.249 -0.606
C 0.847 2.393 -1.324
C 1.408 1.255 3.952
C 0.023 -0.612 -3.316
C -0.172 0.113 2.439
H -1.019 0.409 3.074
C 0.357 -1.625 -2.420
H -1.387 -1.162 1.180
H 1.900 3.286 4.832
H 0.820 -0.736 4.125
C 1.900 -1.920 1.883
C -0.608 -2.159 -1.570
H 0.784 -0.216 -3.977
C -1.621 1.032 -4.302
H 2.739 -2.292 1.294
H -1.113 0.541 -0.189
C -0.987 1.369 0.510
O -0.335 3.883 0.444
C 2.260 -0.591 2.536
H 1.690 -2.673 2.647
H 1.113 3.275 -1.902
H -2.680 -2.087 -1.006
C 1.075 -0.027 3.331
N 0.100 1.139 1.430
H 1.614 2.159 -0.593
H -1.792 1.944 -3.730
N 0.290 -3.128 0.528
C 1.668 2.338 4.414
H -0.820 1.216 -5.016
O -1.697 2.960 -1.422
H -0.576 -4.256 -0.892
H 1.370 -2.004 -2.385
C 0.667 -1.798 0.998
H -3.248 -0.265 -2.562
C -1.914 -1.670 -1.647
C -0.498 -1.236 1.808
H 0.302 2.010 1.914
H 0.647 1.546 -1.976

Structure: C#C[C@@H]1CC[C@@H](/N=C\c2ccc(C)cc2)C[C@@H]1NCS(C)(=O)=O

47
C18H24N2O2S
C 0.216 0.524 -1.212
H -4.414 -2.468 -3.447
H 1.599 -1.049 -1.662
C -1.952 -0.333 0.807
H 1.601 1.511 3.679
C 1.837 -1.440 2.058
N -2.096 0.088 -0.566
H -0.587 2.138 1.743
H -1.622 0.679 -3.163
H 0.443 0.605 -0.152
H 1.234 -0.519 5.206
H 0.904 -2.082 4.453
C -0.997 -0.371 -1.413
C -3.553 -1.866 -3.288
H -0.030 -1.898 -3.506
C -1.388 -0.356 -2.893
C 1.506 -0.546 3.077
H -2.501 -1.241 1.077
H -0.467 -0.793 -4.792
O -2.210 0.458 3.267
H -0.903 -0.478 1.071
H 0.941 0.994 -3.798
H 1.903 -0.453 -4.035
S -2.574 0.894 1.946
H -0.022 1.529 -1.572
C 2.667 0.353 0.666
C 2.406 -1.002 0.867
H -1.816 2.585 0.508
C -1.639 2.336 1.549
N 2.620 0.790 -1.787
H -2.010 3.117 2.208
H 3.997 1.581 -0.565
H 2.647 -1.719 0.095
H -0.720 -1.408 -1.165
H -2.983 -0.230 -0.934
O -3.950 1.145 1.631
C -0.200 -0.844 -3.737
C -2.578 -1.175 -3.130
C 1.068 -0.040 -3.468
H 1.640 -2.496 2.197
C 1.821 0.802 2.890
C 2.406 1.243 1.711
C 1.415 -0.020 -1.984
C 3.136 0.916 -0.628
C 0.814 -1.005 4.327
H -0.247 -0.750 4.282
H 2.635 2.294 1.582

Structure: C#C[C@@H]1CC[C@@H](/N=C\c2ccc(C)cc2)C[C@H]1NCS(C)(=O)=O

21
C7H11O2P
H -1.586 1.214 3.187
C 0.972 -0.265 -1.023
H 1.918 -0.222 -1.530
C -0.102 -1.900 -2.607
C 0.420 -1.365 -0.204
C 0.140 2.632 1.084
C -0.279 -0.961 -1.467
H 0.436 2.993 0.100
H 0.081 0.608 3.156
C -0.891 0.560 2.662
O -1.193 -1.940 -3.394
H -0.502 3.384 1.540
H 1.476 0.051 1.075
H 0.868 -2.313 0.028
P -0.792 1.061 0.898
H -0.992 -2.567 -4.099
C 0.614 -0.010 0.411
H -1.231 -0.449 -1.422
H 1.032 2.507 1.701
O 0.885 -2.557 -2.823
H -1.273 -0.458 2.727

Structure: CP(C)[C@@H]1[C@@H]2[C@@H](C(=O)O)[C@@H]21